Enthalpies of isomers, computed (gas phase, 298.15 K)

C5H6O2S (±0.18 kcal/mol)

isomer,ΔH relative to the lowest isomer listed (kcal/mol)
C#C/C=C/S(C)(=O)=O,0.0
C#C/C=C\S(C)(=O)=O,2.8

C4H8FNO2S (±0.4 kcal/mol)

isomer,ΔH relative to the lowest isomer listed (kcal/mol)
CSCOC(=O)NCF,0.0
C[S@](=O)C[C@H](F)C(N)=O,13.1
C[S@](=O)CN(C=O)CF,24.0
CS(=O)(=O)C/C=N/CF,28.3
CS(=O)(=O)/C=N/CCF,37.8
C/N=C(\CF)S(C)(=O)=O,39.3

C16H21Cl (±0.3 kcal/mol)

isomer,ΔH relative to the lowest isomer listed (kcal/mol)
C=C[C@@H](C[C@@H](C=C)C(C)C)c1ccc(Cl)cc1,0.0
C=C[C@H](C[C@@H](C=C)C(C)C)c1ccc(Cl)cc1,0.7